Electron affinities of radicals (computed, isolated molecules, 298.15 K, machine-learned potential, ±0.4 kcal/mol):

radical: anion, electron affinity (kcal/mol)
CCCC=NC[NH]: CCCC=NC[NH-], 23.0